Bonds broken and formed, calculated (gas phase, 298.15 K, bond dissociation enthalpies in kcal/mol, ±0.6 kcal/mol)

CC(C)(C)c1cccc(NC(=O)CC#N)c1 + O → N#CCC(=O)Nc1cccc(O)c1 + CC(C)C: ΔH 8.6 kcal/mol
  broken: C-C in CC(C)(C)c1cccc(NC(=O)CC#N)c1 99.0, O-H in O 118.6
  formed: C-O in N#CCC(=O)Nc1cccc(O)c1 112.2, C-H in CC(C)C 96.8